Conformers of COc1ccc(CC(=O)/C=C\C(C)C)cc1, calculated (isolated molecules, atoms numbered as in the SMILES, hydrogens last, from a machine-learned potential, ±0.004 eV)

conformer: shape | energy above the lowest (eV)
1: C1-O2-C3-C4 179°; C5-C6-C7-C8 -62°; C6-C7-C8-O9 116°; C7-C8-C10-C11 164°; C10-C11-C12-C13 92° | 0.000
2: C1-O2-C3-C4 -179°; C5-C6-C7-C8 114°; C6-C7-C8-O9 114°; C7-C8-C10-C11 164°; C10-C11-C12-C13 93° | 0.001
3: C1-O2-C3-C4 -179°; C5-C6-C7-C8 -62°; C6-C7-C8-O9 120°; C7-C8-C10-C11 167°; C10-C11-C12-C13 -144° | 0.002
4: C1-O2-C3-C4 179°; C5-C6-C7-C8 -63°; C6-C7-C8-O9 106°; C7-C8-C10-C11 139°; C10-C11-C12-C13 -120° | 0.020